Computed enthalpies of isomers (isolated molecules, 298.15 K)

C13H23ClFN3OS (±0.013 eV)

isomer: ΔH relative to the lowest isomer listed (eV)
- CN(CCl)[C@@H]1N[C@@H](NC(=O)[C@@H]2CCCCS2)CC[C@H]1F: 0.002
- CN(CCl)[C@@H]1N[C@H](NC(=O)[C@@H]2CCCCS2)CC[C@@H]1F: 0.000
- CN(CCl)[C@@H]1N[C@H](NC(=O)[C@@H]2CCCCS2)CC[C@H]1F: 0.057

C8H7ClN2O (±0.02 eV)

- OCc1ccc2nc(Cl)[nH]c2c1: 0.193
- COc1nc2ccc(Cl)cc2[nH]1: 0.118
- COc1ccc2nc(Cl)[nH]c2c1: 0.495
- OCc1nc2ccc(Cl)cc2[nH]1: 0.000

C11H12O2 (±0.01 eV)

- C/C(=C\[C@@H]1CO1)Oc1ccccc1: 0.023
- C/C(=C/[C@@H]1CO1)Oc1ccccc1: 0.000

C6H10FNO (±0.008 eV)

- NC[C@@H]1CC[C@@H](F)C1=O: 0.000
- NC[C@@H]1CC[C@H](F)C1=O: 0.025